Vibrations (computed, gas phase, harmonic):

CN(CNO)[C@@H]1CCCS1, C6H14N2OS

Harmonic vibrations (cm^-1): 62, 86, 95, 165, 188, 207, 232, 281, 315, 328, 429, 466, 477, 495, 543, 625, 659, 707, 826, 849, 870, 909, 928, 955, 991, 1047, 1052, 1056, 1087, 1104, 1144, 1153, 1180, 1207, 1246, 1270, 1287, 1301, 1336, 1361, 1369, 1387, 1411, 1430, 1455, 1476, 1484, 1492, 1496, 1508, 1510, 1518, 3021, 3032, 3046, 3053, 3063, 3078, 3093, 3095, 3098, 3111, 3126, 3138, 3512, 3739
Zero-point energy: 5.719 eV
Entropy at 298.15 K (vibrations below 60 cm^-1 counted as 60): 427.7 J/(mol K)
Rotational constants (GHz): 1.797, 0.860, 0.723

CN(CNO)c1ccc2cnnc(N)c2c1, C10H13N5O

Harmonic vibrations (cm^-1): 30, 50, 84, 135, 154, 158, 185, 212, 267, 276, 311, 322, 347, 360, 401, 433, 446, 489, 522, 527, 542, 580, 590, 610, 666, 692, 720, 749, 792, 826, 844, 856, 890, 917, 926, 964, 978, 991, 1020, 1069, 1110, 1125, 1150, 1152, 1189, 1202, 1260, 1268, 1296, 1307, 1343, 1360, 1378, 1398, 1410, 1440, 1448, 1461, 1477, 1489, 1497, 1512, 1530, 1545, 1595, 1627, 1651, 1670, 3017, 3081, 3085, 3138, 3147, 3166, 3183, 3213, 3229, 3470, 3555, 3666, 3836
Zero-point energy: 6.423 eV
Entropy at 298.15 K (vibrations below 60 cm^-1 counted as 60): 492.6 J/(mol K)
Rotational constants (GHz): 1.124, 0.307, 0.265

CN(CNO)c1cccc(N)c1, C8H13N3O

Harmonic vibrations (cm^-1): 36, 73, 132, 143, 195, 224, 242, 258, 285, 313, 326, 390, 444, 459, 478, 528, 559, 594, 617, 662, 699, 726, 767, 837, 843, 848, 914, 969, 974, 998, 1015, 1062, 1105, 1119, 1140, 1151, 1190, 1198, 1254, 1287, 1313, 1351, 1361, 1364, 1383, 1418, 1465, 1489, 1494, 1505, 1514, 1534, 1546, 1635, 1658, 1668, 3011, 3075, 3078, 3132, 3144, 3178, 3194, 3206, 3217, 3473, 3566, 3668, 3839
Zero-point energy: 5.798 eV
Entropy at 298.15 K (vibrations below 60 cm^-1 counted as 60): 444.5 J/(mol K)
Rotational constants (GHz): 1.750, 0.571, 0.493

CN(CNc1ccccc1P(C)C)c1cccnn1, C14H19N4P

Harmonic vibrations (cm^-1): 26, 29, 49, 63, 80, 100, 126, 157, 180, 189, 207, 215, 224, 238, 246, 279, 305, 314, 382, 387, 416, 457, 459, 477, 505, 542, 568, 575, 612, 634, 671, 699, 729, 748, 753, 767, 776, 794, 817, 832, 841, 877, 892, 918, 927, 956, 965, 972, 995, 997, 1021, 1033, 1057, 1061, 1077, 1102, 1123, 1146, 1156, 1170, 1177, 1186, 1219, 1246, 1269, 1277, 1307, 1319, 1332, 1338, 1388, 1407, 1422, 1453, 1465, 1467, 1470, 1475, 1482, 1484, 1488, 1493, 1505, 1525, 1543, 1592, 1620, 1638, 1643, 3017, 3028, 3030, 3090, 3101, 3113, 3114, 3129, 3139, 3147, 3156, 3168, 3175, 3189, 3191, 3203, 3205, 3222, 3499
Zero-point energy: 8.558 eV
Entropy at 298.15 K (vibrations below 60 cm^-1 counted as 60): 578.4 J/(mol K)
Rotational constants (GHz): 0.433, 0.335, 0.311

CN(CO)[C@@H]1C[C@@H](NN)CC[C@H]2SCC[C@H]12, C11H23N3OS

Harmonic vibrations (cm^-1): 44, 81, 95, 144, 151, 165, 180, 185, 200, 208, 236, 249, 270, 280, 310, 349, 361, 377, 420, 430, 470, 486, 523, 535, 596, 653, 692, 714, 746, 773, 813, 837, 839, 864, 894, 914, 924, 957, 978, 993, 1005, 1024, 1030, 1036, 1043, 1063, 1074, 1096, 1114, 1139, 1147, 1156, 1165, 1177, 1192, 1206, 1225, 1230, 1244, 1264, 1276, 1297, 1306, 1318, 1329, 1346, 1363, 1366, 1383, 1391, 1393, 1398, 1403, 1407, 1418, 1436, 1455, 1471, 1480, 1490, 1492, 1497, 1498, 1506, 1509, 1515, 1530, 1662, 2926, 2999, 3010, 3017, 3024, 3026, 3039, 3041, 3049, 3062, 3067, 3070, 3082, 3088, 3100, 3112, 3114, 3127, 3139, 3417, 3463, 3559, 3611
Zero-point energy: 9.586 eV
Entropy at 298.15 K (vibrations below 60 cm^-1 counted as 60): 521.2 J/(mol K)
Rotational constants (GHz): 0.669, 0.379, 0.267